**Isomers (calculated, gas phase, 298.15 K)**

C11H11F3N4 (±3 kJ/mol)

isomer	enthalpy above the lowest of these (kJ/mol)
NCc1c(NN)ncc2c(C(F)(F)F)cccc12	0
C[C@H]([C@H]1C[C@@H]1C(F)(F)F)n1cc2nccnc2n1	83

C7H13NO2 (±0.8 kJ/mol)

isomer	enthalpy above the lowest of these (kJ/mol)
C=C(CN)CO/C=C\OC	0
C=C(CN)CO/C=C/OC	0

C12H22FN4OPS2 (±1.3 kJ/mol)

isomer	enthalpy above the lowest of these (kJ/mol)
CO[C@H]1[C@H](NCc2csnn2)NC[C@@H]([P@](C)CSC)[C@@H]1F	0
CO[C@H]1[C@H](NCc2csnn2)NC[C@H]([P@](C)CSC)[C@H]1F	6
CO[C@H]1[C@H](NCc2csnn2)NC[C@@H]([P@@](C)CSC)[C@@H]1F	7
CO[C@H]1[C@H](NCc2csnn2)NC[C@H]([P@@](C)CSC)[C@H]1F	14

C7H15NO (±0.8 kJ/mol)

isomer	enthalpy above the lowest of these (kJ/mol)
C/N=C(/O)CC(C)(C)C	0
C/N=C(\O)CC(C)(C)C	7